# Vibrations (computed, gas phase, harmonic)

## N=C(CC(F)F)C1CCC1, C7H11F2N

Vibrational wavenumbers, cm⁻¹: 34, 56, 71, 134, 153, 206, 300, 321, 403, 448, 530, 571, 605, 721, 750, 794, 879, 910, 931, 942, 946, 969, 1010, 1042, 1076, 1110, 1138, 1141, 1156, 1206, 1238, 1248, 1259, 1264, 1276, 1286, 1301, 1334, 1404, 1418, 1436, 1479, 1484, 1492, 1518, 1695, 3053, 3057, 3064, 3074, 3075, 3118, 3122, 3126, 3141, 3141, 3445
Zero-point energy: 4.780 eV
Entropy at 298.15 K (vibrations below 60 cm^-1 counted as 60): 418.0 J/(mol K)
Rotational constants (GHz): 2.668, 0.677, 0.633

## CC(=O)[C@@]12C[C@@H](C(N)=O)C[C@]3(Br)NCC[C@@H]3C[C@@H]1N[C@@H](N)C2, C15H25BrN4O2

Vibrational wavenumbers, cm⁻¹: 31, 45, 70, 75, 100, 106, 112, 128, 132, 147, 157, 165, 193, 195, 208, 222, 250, 260, 274, 297, 312, 347, 359, 400, 404, 444, 451, 470, 475, 490, 506, 537, 565, 583, 597, 608, 631, 663, 667, 693, 748, 751, 764, 791, 807, 816, 819, 861, 884, 887, 918, 934, 954, 974, 980, 987, 1008, 1021, 1032, 1046, 1067, 1078, 1093, 1103, 1107, 1124, 1135, 1149, 1157, 1184, 1195, 1208, 1215, 1218, 1228, 1242, 1250, 1272, 1277, 1282, 1298, 1320, 1322, 1324, 1337, 1349, 1357, 1362, 1371, 1386, 1390, 1394, 1399, 1404, 1409, 1417, 1459, 1471, 1474, 1484, 1486, 1498, 1499, 1510, 1519, 1530, 1634, 1638, 1741, 1756, 2969, 3021, 3022, 3045, 3047, 3049, 3060, 3067, 3069, 3078, 3085, 3098, 3103, 3107, 3121, 3128, 3129, 3136, 3162, 3493, 3571, 3579, 3588, 3590, 3712
Zero-point energy: 11.066 eV
Entropy at 298.15 K (vibrations below 60 cm^-1 counted as 60): 637.6 J/(mol K)
Rotational constants (GHz): 0.362, 0.174, 0.140

## CC(=O)[C@@]12C[C@H](C(N)=O)C[C@@]3(Br)NCC[C@H]3C[C@H]1N[C@H](N)C2, C15H25BrN4O2

Vibrational wavenumbers, cm⁻¹: 28, 40, 54, 72, 76, 91, 110, 112, 124, 144, 151, 177, 190, 217, 236, 244, 248, 261, 293, 313, 328, 342, 362, 374, 389, 408, 430, 458, 462, 480, 500, 551, 605, 626, 636, 650, 662, 684, 690, 703, 746, 757, 770, 786, 816, 830, 863, 874, 880, 889, 928, 938, 962, 972, 987, 1003, 1016, 1023, 1043, 1059, 1066, 1083, 1089, 1103, 1105, 1114, 1133, 1137, 1151, 1174, 1185, 1193, 1210, 1220, 1224, 1244, 1259, 1270, 1277, 1286, 1294, 1311, 1317, 1320, 1327, 1337, 1354, 1360, 1371, 1380, 1385, 1393, 1398, 1409, 1414, 1424, 1457, 1479, 1480, 1489, 1493, 1496, 1499, 1501, 1509, 1530, 1632, 1657, 1737, 1755, 3024, 3028, 3037, 3042, 3046, 3048, 3065, 3068, 3071, 3072, 3087, 3093, 3099, 3107, 3112, 3122, 3124, 3130, 3165, 3493, 3509, 3556, 3567, 3579, 3718
Zero-point energy: 11.075 eV
Entropy at 298.15 K (vibrations below 60 cm^-1 counted as 60): 640.8 J/(mol K)
Rotational constants (GHz): 0.311, 0.181, 0.154

## NCC/C=C/C(=O)CN, C6H12N2O

Vibrational wavenumbers, cm⁻¹: 32, 55, 76, 111, 118, 178, 201, 246, 278, 334, 365, 425, 481, 554, 705, 799, 840, 866, 902, 914, 928, 958, 988, 1019, 1079, 1118, 1139, 1169, 1171, 1178, 1228, 1309, 1332, 1342, 1366, 1393, 1394, 1426, 1462, 1480, 1521, 1658, 1679, 1690, 1760, 2981, 3029, 3040, 3068, 3085, 3100, 3144, 3162, 3504, 3506, 3580, 3592
Zero-point energy: 4.963 eV
Entropy at 298.15 K (vibrations below 60 cm^-1 counted as 60): 434.7 J/(mol K)
Rotational constants (GHz): 4.153, 0.599, 0.587

## NCC/C=C\C(=O)CN, C6H12N2O

Vibrational wavenumbers, cm⁻¹: 36, 52, 67, 120, 156, 181, 202, 260, 293, 335, 370, 444, 504, 583, 722, 747, 802, 866, 880, 921, 947, 982, 996, 1019, 1081, 1091, 1117, 1164, 1176, 1181, 1260, 1290, 1331, 1351, 1374, 1395, 1424, 1452, 1464, 1492, 1518, 1660, 1669, 1679, 1746, 3013, 3031, 3063, 3068, 3071, 3118, 3145, 3168, 3500, 3506, 3580, 3586
Zero-point energy: 4.975 eV
Entropy at 298.15 K (vibrations below 60 cm^-1 counted as 60): 430.8 J/(mol K)
Rotational constants (GHz): 3.321, 0.761, 0.649

## COC/C(C)=C/C(C)C, C8H16O

Vibrational wavenumbers, cm⁻¹: 24, 56, 83, 105, 140, 184, 199, 231, 262, 274, 300, 384, 410, 442, 467, 503, 626, 819, 868, 886, 930, 950, 968, 975, 990, 1058, 1080, 1135, 1142, 1151, 1186, 1206, 1224, 1254, 1309, 1333, 1344, 1389, 1400, 1404, 1417, 1430, 1476, 1484, 1494, 1494, 1495, 1496, 1500, 1509, 1516, 1517, 1729, 2995, 3000, 3027, 3029, 3036, 3055, 3063, 3077, 3093, 3099, 3101, 3108, 3114, 3116, 3138, 3147
Zero-point energy: 6.165 eV
Entropy at 298.15 K (vibrations below 60 cm^-1 counted as 60): 445.0 J/(mol K)
Rotational constants (GHz): 2.790, 0.786, 0.725